Electron affinities of radicals, computed (gas phase, 298.15 K, machine-learned potential, ±0.02 eV)

radical: anion | electron affinity (eV)
[NH]CCN=CCF: [NH-]CCN=CCF | 1.023
NCC=NC[O]: NCC=NC[O-] | 2.364
NCCN=C[CH]C(=O)O: NCCN=C[CH-]C(=O)O | 2.609
NCCN=CCC([O])=O: NCCN=CCC(=O)[O-] | 3.674